**Effects of one substituent, calculated (gas phase, 298.15 K, from a machine-learned potential, ±0.02 eV)**

**Bond dissociation enthalpy**

substituent,molecule,product,bond dissociation enthalpy (eV)
vinyl,C=CCC(C)C(=O)O,[CH2]C=C + C[CH]C(=O)O,2.922
phenyl,CC(Cc1ccccc1)C(=O)O,C[CH]C(=O)O + [CH2]c1ccccc1,3.051
ethynyl,C#CCC(C)C(=O)O,C#C[CH2] + C[CH]C(=O)O,3.082
methylthio,CSCC(C)C(=O)O,[CH2]SC + C[CH]C(=O)O,3.208
cyano,CC(CC#N)C(=O)O,C[CH]C(=O)O + [CH2]C#N,3.268
mercapto,CC(CS)C(=O)O,C[CH]C(=O)O + [CH2]S,3.287
dimethylamino,CC(CN(C)C)C(=O)O,C[CH]C(=O)O + [CH2]N(C)C,3.289
formyl,CC(CC=O)C(=O)O,C[CH]C(=O)O + [CH2]C=O,3.291
amino,CC(CN)C(=O)O,C[CH]C(=O)O + [CH2]N,3.313
acetyl,CC(=O)CC(C)C(=O)O,[CH2]C(C)=O + C[CH]C(=O)O,3.370
acetamido,CC(=O)NCC(C)C(=O)O,[CH2]NC(C)=O + C[CH]C(=O)O,3.384
methoxy,COCC(C)C(=O)O,[CH2]OC + C[CH]C(=O)O,3.424
carboxy,CC(CC(=O)O)C(=O)O,C[CH]C(=O)O + [CH2]C(=O)O,3.431
methoxycarbonyl,COC(=O)CC(C)C(=O)O,[CH2]C(=O)OC + C[CH]C(=O)O,3.437
cyclopropyl,CC(CC1CC1)C(=O)O,C[CH]C(=O)O + [CH2]C1CC1,3.444
carbamoyl,CC(CC(N)=O)C(=O)O,C[CH]C(=O)O + [CH2]C(N)=O,3.469
chloro,CC(CCl)C(=O)O,C[CH]C(=O)O + [CH2]Cl,3.484
hydroxy,CC(CO)C(=O)O,C[CH]C(=O)O + [CH2]O,3.510
tert-butyl,CC(CC(C)(C)C)C(=O)O,C[CH]C(=O)O + [CH2]C(C)(C)C,3.523
methyl,CCC(C)C(=O)O,[CH2]C + C[CH]C(=O)O,3.531
bromo,CC(CBr)C(=O)O,C[CH]C(=O)O + [CH2]Br,3.531
acetoxy,CC(=O)OCC(C)C(=O)O,[CH2]OC(C)=O + C[CH]C(=O)O,3.533
isopropyl,CC(C)CC(C)C(=O)O,[CH2]C(C)C + C[CH]C(=O)O,3.544
ethyl,CCCC(C)C(=O)O,[CH2]CC + C[CH]C(=O)O,3.548
nitro,CC(C[N+](=O)[O-])C(=O)O,C[CH]C(=O)O + [CH2][N+](=O)[O-],3.559
H,CC(C)C(=O)O,[CH3] + C[CH]C(=O)O,3.567
hydroxymethyl,CC(CCO)C(=O)O,C[CH]C(=O)O + [CH2]CO,3.594
benzyl,CC(CCc1ccccc1)C(=O)O,C[CH]C(=O)O + [CH2]Cc1ccccc1,3.598
aminomethyl,CC(CCN)C(=O)O,C[CH]C(=O)O + [CH2]CN,3.607
fluoro,CC(CF)C(=O)O,C[CH]C(=O)O + [CH2]F,3.624
trifluoromethyl,CC(CC(F)(F)F)C(=O)O,C[CH]C(=O)O + [CH2]C(F)(F)F,3.650
methylsulfonyl,CC(CS(C)(=O)=O)C(=O)O,C[CH]C(=O)O + [CH2]S(C)(=O)=O,3.684

substituent,molecule,product,bond dissociation enthalpy (eV)
phenyl,COC(=O)CC#CCc1ccccc1,COC(=O)CC#C[CH]c1ccccc1 + [H],3.376
vinyl,C=CCC#CCC(=O)OC,C=C[CH]C#CCC(=O)OC + [H],3.421
ethynyl,C#CCC#CCC(=O)OC,C#C[CH]C#CCC(=O)OC + [H],3.499
dimethylamino,COC(=O)CC#CCN(C)C,COC(=O)CC#C[CH]N(C)C + [H],3.534
amino,COC(=O)CC#CCN,COC(=O)CC#C[CH]N + [H],3.561
methylthio,COC(=O)CC#CCSC,COC(=O)CC#C[CH]SC + [H],3.570
acetamido,COC(=O)CC#CCNC(C)=O,COC(=O)CC#C[CH]NC(C)=O + [H],3.577
formyl,COC(=O)CC#CCC=O,COC(=O)CC#C[CH]C=O + [H],3.577
mercapto,COC(=O)CC#CCS,COC(=O)CC#C[CH]S + [H],3.611
cyano,COC(=O)CC#CCC#N,COC(=O)CC#C[CH]C#N + [H],3.622
hydroxy,COC(=O)CC#CCO,COC(=O)CC#C[CH]O + [H],3.628
acetyl,COC(=O)CC#CCC(C)=O,COC(=O)CC#C[CH]C(C)=O + [H],3.630
methoxy,COCC#CCC(=O)OC,CO[CH]C#CCC(=O)OC + [H],3.641
methoxycarbonyl,COC(=O)CC#CCC(=O)OC,COC(=O)[CH]C#CCC(=O)OC + [H],3.686
carboxy,COC(=O)CC#CCC(=O)O,COC(=O)CC#C[CH]C(=O)O + [H],3.739
cyclopropyl,COC(=O)CC#CCC1CC1,COC(=O)CC#C[CH]C1CC1 + [H],3.741
carbamoyl,COC(=O)CC#CCC(N)=O,COC(=O)CC#C[CH]C(N)=O + [H],3.763
nitro,COC(=O)CC#CC[N+](=O)[O-],COC(=O)CC#C[CH][N+](=O)[O-] + [H],3.776
chloro,COC(=O)CC#CCCl,COC(=O)CC#C[CH]Cl + [H],3.784
acetoxy,COC(=O)CC#CCOC(C)=O,COC(=O)CC#C[CH]OC(C)=O + [H],3.793
bromo,COC(=O)CC#CCBr,COC(=O)CC#C[CH]Br + [H],3.833
methyl,CCC#CCC(=O)OC,C[CH]C#CCC(=O)OC + [H],3.840
ethyl,CCCC#CCC(=O)OC,CC[CH]C#CCC(=O)OC + [H],3.864
fluoro,COC(=O)CC#CCF,COC(=O)CC#C[CH]F + [H],3.869
benzyl,COC(=O)CC#CCCc1ccccc1,COC(=O)CC#C[CH]Cc1ccccc1 + [H],3.884
isopropyl,COC(=O)CC#CCC(C)C,COC(=O)CC#C[CH]C(C)C + [H],3.890
aminomethyl,COC(=O)CC#CCCN,COC(=O)CC#C[CH]CN + [H],3.894
tert-butyl,COC(=O)CC#CCC(C)(C)C,COC(=O)CC#C[CH]C(C)(C)C + [H],3.908
hydroxymethyl,COC(=O)CC#CCCO,COC(=O)CC#C[CH]CO + [H],3.943
methylsulfonyl,COC(=O)CC#CCS(C)(=O)=O,COC(=O)CC#C[CH]S(C)(=O)=O + [H],3.955
H,CC#CCC(=O)OC,[CH2]C#CCC(=O)OC + [H],3.957
trifluoromethyl,COC(=O)CC#CCC(F)(F)F,COC(=O)CC#C[CH]C(F)(F)F + [H],3.976

**Proton affinity**

substituent,molecule,product,proton affinity (eV)
cyano,COCC#N,C[OH+]CC#N,7.536
fluoro,COCF,C[OH+]CF,7.728
trifluoromethyl,COCC(F)(F)F,C[OH+]CC(F)(F)F,7.733
nitro,COC[N+](=O)[O-],C[OH+]C[N+](=O)[O-],7.737
bromo,COCBr,C[OH+]CBr,7.777
chloro,COCCl,C[OH+]CCl,7.779
trifluoromethoxy,COCOC(F)(F)F,C[OH+]COC(F)(F)F,7.831
methylsulfonyl,COCS(C)(=O)=O,C[OH+]CS(C)(=O)=O,8.064
4-nitrophenyl,COCc1ccc([N+](=O)[O-])cc1,C[OH+]Cc1ccc([N+](=O)[O-])cc1,8.184
H,dimethyl ether (COC),C[OH+]C,8.185
4-pyridyl,COCc1ccncc1,C[OH+]Cc1ccncc1,8.266
silyl,COC[SiH3],C[OH+]C[SiH3],8.293
methylthio,COCSC,C[OH+]CSC,8.303
methoxy,COCOC,COC[OH+]C,8.320
4-(trifluoromethyl)phenyl,COCc1ccc(C(F)(F)F)cc1,C[OH+]Cc1ccc(C(F)(F)F)cc1,8.322
formyl,COCC=O,C[OH+]CC=O,8.329
phenoxy,COCOc1ccccc1,C[OH+]COc1ccccc1,8.342
chloromethyl,COCCCl,C[OH+]CCCl,8.343
methyl,CCOC,CC[OH+]C,8.376
vinyl,C=CCOC,C=CC[OH+]C,8.433
ethyl,CCCOC,CCC[OH+]C,8.455
4-chlorophenyl,COCc1ccc(Cl)cc1,C[OH+]Cc1ccc(Cl)cc1,8.469
isopropenyl,C=C(C)COC,C=C(C)C[OH+]C,8.472
2-furyl,2-methoxymethylfuran (COCc1ccco1),C[OH+]Cc1ccco1,8.481
4-fluorophenyl,COCc1ccc(F)cc1,C[OH+]Cc1ccc(F)cc1,8.489
isopropyl,COCC(C)C,C[OH+]CC(C)C,8.499
dimethylphosphino,COCP(C)C,C[OH+]CP(C)C,8.504
acetoxy,COCOC(C)=O,C[OH+]COC(C)=O,8.508
dihydroxyboryl,COCB(O)O,C[OH+]CB(O)O,8.552
methoxycarbonyl,COCC(=O)OC,COC(=O)C[OH+]C,8.579
cyclopropyl,methoxymethylcyclopropane (COCC1CC1),C[OH+]CC1CC1,8.584
phenyl,methoxymethylbenzene (COCc1ccccc1),C[OH+]Cc1ccccc1,8.587
hydroxymethyl,COCCO,C[OH+]CCO,8.604
acetyl,COCC(C)=O,C[OH+]CC(C)=O,8.621
allyl,C=CCCOC,C=CCC[OH+]C,8.661
4-methylphenyl,COCc1ccc(C)cc1,C[OH+]Cc1ccc(C)cc1,8.679
benzyl,COCCc1ccccc1,C[OH+]CCc1ccccc1,8.755
4-aminophenyl,COCc1ccc(N)cc1,C[OH+]Cc1ccc(N)cc1,8.881
carboxymethyl,COCCC(=O)O,C[OH+]CCC(=O)O,8.944
2-hydroxyethyl,COCCCO,C[OH+]CCCO,9.064